Enthalpies of isomers (calculated, gas phase, 298.15 K, ±0.01 eV)

C8H17ClN2O:

isomer: relative enthalpy (eV)
C[C@@H]1CNC[C@@H](Cl)[C@@H]1[C@@H](N)CO: 0.183
C[C@@H]1CNC[C@@H](Cl)[C@@H]1[C@H](N)CO: 0.088
C[C@@H]1CNC[C@H](Cl)[C@@H]1[C@@H](N)CO: 0.077
C[C@@H]1CNC[C@@H](Cl)[C@H]1[C@H](N)CO: 0.000

C8H15FN2S:

NC[C@@H]1S[C@H](F)[C@@H]2NCCC[C@@H]21: 0.202
NC[C@@H]1S[C@@H](F)[C@@H]2NCCC[C@@H]21: 0.159
NC[C@@H]1S[C@@H](F)[C@H]2NCCC[C@H]21: 0.146
NC[C@@H]1S[C@H](F)[C@@H]2NCCC[C@H]21: 0.000

C5H9N3O3:

CC(=O)NC/C=N\C[N+](=O)[O-]: 0.131
CC(=O)NC/C=N/C[N+](=O)[O-]: 0.000

C6H6F3NO3:

COC(=O)CC(=O)/N=C\C(F)(F)F: 0.134
COC(=O)CC(=O)/N=C/C(F)(F)F: 0.000